Computed bond strengths (gas phase, 298.15 K, some bonds left out, ±0.02 eV)

CN(C)CNCC(=O)O:

bond	radicals formed	bond dissociation enthalpy (eV)
C-O	CN(C)CNC[C]=O + hydroxyl radical, [OH]	4.734
N-H	CN(C)C[N]CC(=O)O + hydrogen atom, [H]	4.197
C-H	[CH2]N(C)CNCC(=O)O + hydrogen atom, [H]	4.099
C-H	CN(C)[CH]NCC(=O)O + hydrogen atom, [H]	4.040
C-C	[CH2]NCN(C)C + O=[C]O	3.750
C-N	CN(C)C[NH] + [CH2]C(=O)O	3.490
C-H	CN(C)CN[CH]C(=O)O + hydrogen atom, [H]	3.486
C-N	methyl radical, [CH3] + C[N]CNCC(=O)O	3.457
C-N	[CH2]N(C)C + [NH]CC(=O)O	3.412
C-N	C[N]C + [CH2]NCC(=O)O	3.301

CN(C)CNCC(C)(C)C:

bond	radicals formed	bond dissociation enthalpy (eV)
C-H	[CH2]C(C)(C)CNCN(C)C + hydrogen atom, [H]	4.436
N-H	CN(C)C[N]CC(C)(C)C + hydrogen atom, [H]	4.056
C-H	CN(C)CN[CH]C(C)(C)C + hydrogen atom, [H]	4.025
C-H	CN(C)[CH]NCC(C)(C)C + hydrogen atom, [H]	4.000
C-H	[CH2]N(C)CNCC(C)(C)C + hydrogen atom, [H]	3.993
C-C	C[C](C)CNCN(C)C + methyl radical, [CH3]	3.806
C-N	CN(C)C[NH] + [CH2]C(C)(C)C	3.632
C-C	[CH2]NCN(C)C + tert-butyl radical, C[C](C)C	3.455
C-N	methyl radical, [CH3] + C[N]CNCC(C)(C)C	3.405
C-N	[CH2]N(C)C + CC(C)(C)C[NH]	3.308
C-N	C[N]C + [CH2]NCC(C)(C)C	3.236

CN(C)CNCC1CC1:

bond	radicals formed	bond dissociation enthalpy (eV)
C-H	CN(C)CNCC1[CH]C1 + hydrogen atom, [H]	4.721
C-H	CN(C)CNC[C]1CC1 + hydrogen atom, [H]	4.632
N-H	CN(C)C[N]CC1CC1 + hydrogen atom, [H]	4.130
C-H	[CH2]N(C)CNCC1CC1 + hydrogen atom, [H]	4.023
C-H	CN(C)[CH]NCC1CC1 + hydrogen atom, [H]	3.989
C-C	[CH2]NCN(C)C + [CH]1CC1	3.966
C-H	CN(C)CN[CH]C1CC1 + hydrogen atom, [H]	3.963
C-N	CN(C)C[NH] + [CH2]C1CC1	3.495
C-N	methyl radical, [CH3] + C[N]CNCC1CC1	3.385
C-N	[CH2]N(C)C + [NH]CC1CC1	3.341
C-N	C[N]C + [CH2]NCC1CC1	3.220

CN(C)CNCC=O:

bond	radicals formed	bond dissociation enthalpy (eV)
N-H	CN(C)C[N]CC=O + hydrogen atom, [H]	4.247
C-H	CN(C)[CH]NCC=O + hydrogen atom, [H]	4.011
C-H	[CH2]N(C)CNCC=O + hydrogen atom, [H]	4.010
C-H	CN(C)CNC[C]=O + hydrogen atom, [H]	3.850
C-N	methyl radical, [CH3] + C[N]CNCC=O	3.471
C-N	[CH2]N(C)C + [NH]CC=O	3.389
C-N	CN(C)C[NH] + [CH2]C=O	3.336
C-C	[CH2]NCN(C)C + formyl radical, [CH]=O	3.334
C-N	C[N]C + [CH2]NCC=O	3.261
C-H	CN(C)CN[CH]C=O + hydrogen atom, [H]	3.205

CN(C)CNCCN:

bond	radicals formed	bond dissociation enthalpy (eV)
N-H	CN(C)CNCC[NH] + hydrogen atom, [H]	4.318
N-H	CN(C)C[N]CCN + hydrogen atom, [H]	4.102
C-H	[CH2]N(C)CNCCN + hydrogen atom, [H]	4.031
C-H	CN(C)[CH]NCCN + hydrogen atom, [H]	3.990
C-H	CN(C)CNC[CH]N + hydrogen atom, [H]	3.988
C-H	CN(C)CN[CH]CN + hydrogen atom, [H]	3.953
C-N	[CH2]CNCN(C)C + amino radical, [NH2]	3.770
C-N	CN(C)C[NH] + [CH2]CN	3.670
C-N	methyl radical, [CH3] + C[N]CNCCN	3.405
C-N	[CH2]N(C)C + [NH]CCN	3.342
C-C	[CH2]NCN(C)C + [CH2]N	3.305
C-N	C[N]C + [CH2]NCCN	3.217

CN(C)CNCCc1ccccc1:

bond	radicals formed	bond dissociation enthalpy (eV)
C-H	CN(C)CNCCc1cc[c]cc1 + hydrogen atom, [H]	4.895
C-H	CN(C)CNCCc1[c]cccc1 + hydrogen atom, [H]	4.890
C-H	CN(C)CNCCc1c[c]ccc1 + hydrogen atom, [H]	4.878
C-C	[CH2]CNCN(C)C + phenyl radical, [c]1ccccc1	4.519
N-H	CN(C)C[N]CCc1ccccc1 + hydrogen atom, [H]	4.198
C-H	[CH2]N(C)CNCCc1ccccc1 + hydrogen atom, [H]	4.050
C-H	CN(C)[CH]NCCc1ccccc1 + hydrogen atom, [H]	4.007
C-H	CN(C)CN[CH]Cc1ccccc1 + hydrogen atom, [H]	4.004
C-H	CN(C)CNC[CH]c1ccccc1 + hydrogen atom, [H]	3.916
C-N	CN(C)C[NH] + [CH2]Cc1ccccc1	3.686
C-N	methyl radical, [CH3] + C[N]CNCCc1ccccc1	3.426
C-N	[CH2]N(C)C + [NH]CCc1ccccc1	3.397
C-N	C[N]C + [CH2]NCCc1ccccc1	3.237
C-C	[CH2]NCN(C)C + benzyl radical, [CH2]c1ccccc1	3.104